# Calculated isomers of C7H11N5O3 (gas phase, 298.15 K, ±0.7 kcal/mol)

| isomer | enthalpy above the lowest of these (kcal/mol) |
| --- | --- |
| CO[C@@H](C)/C(=N\O)c1cnn(/C=N\O)n1 | 62.6 |
| CC(C)/C(=N\O)N(O)c1nncnc1O | 45.5 |
| C[C@@](/C=N/O)(NN)Oc1ccc(O)nn1 | 34.4 |
| CCN(OC(=O)OC)c1nncnc1N | 0.0 |